## Geometry (computed, isolated molecules, Å, at the energy minimum)

### COC(=O)c1ccc(N(C)C)nn1, C8H11N3O2

Rotational constants (GHz): 2.520, 0.381, 0.333

24
C8H11N3O2
H -2.10 0.89 -1.18
O 3.53 0.28 -0.48
H -3.79 -0.30 -0.53
H -1.48 -2.30 2.11
C -3.60 -0.21 0.54
C -2.28 -1.56 2.15
H 5.53 0.18 -0.33
H 4.93 1.72 -1.00
N 1.13 -0.42 0.42
C 2.51 0.78 -1.17
C -1.19 0.53 -0.75
H -3.63 0.85 0.81
H -4.40 -0.72 1.06
C 1.18 0.39 -0.63
C -1.19 -0.36 0.35
H -3.23 -2.06 2.30
H 4.93 0.26 -2.01
O 2.63 1.49 -2.14
H 0.13 1.57 -2.09
C 4.82 0.64 -1.00
N -2.34 -0.83 0.90
N -0.04 -0.79 0.92
C 0.03 0.90 -1.25
H -2.09 -0.90 3.00

### CN/C=C\c1c(Cl)cc2nnoc2c1Cl, C9H7Cl2N3O

Rotational constants (GHz): 0.599, 0.421, 0.267

22
C9H7Cl2N3O
N -0.29 2.73 -3.58
C -0.05 1.15 -2.04
H -0.74 -2.56 0.42
C -0.27 -1.59 0.54
C -2.38 0.56 -1.76
H 2.30 0.68 3.47
H 0.64 -2.26 2.30
N -1.43 2.32 -3.32
H 0.96 0.54 1.49
H -3.43 0.68 -2.01
Cl 2.05 -0.01 -0.85
C 0.47 -1.41 1.65
N 0.99 -0.24 2.13
C -0.60 -0.57 -0.46
C -1.97 -0.37 -0.83
O 0.69 1.99 -2.76
C -1.38 1.32 -2.35
C 0.37 0.20 -1.10
Cl -3.18 -1.33 -0.06
H 3.08 -0.52 2.41
H 2.02 -1.04 3.74
C 2.17 -0.28 2.97

### CN(C)C/C(=N/O)Oc1ccccc1, C10H14N2O2

Rotational constants (GHz): 0.915, 0.549, 0.402

28
C10H14N2O2
H 1.41 0.19 -2.16
H -4.13 -0.55 -0.50
C -2.08 -1.12 -0.21
C -1.02 -0.27 1.79
H -2.01 -1.72 -1.10
N 1.61 -2.14 -1.44
O 1.53 -3.43 -0.90
C 0.84 0.12 -1.23
H -4.24 0.78 1.58
H 3.32 1.15 -0.95
C 0.98 2.36 -0.42
H -2.25 0.95 3.05
C -3.32 0.28 1.31
C 0.86 -1.32 -0.80
N 1.35 0.98 -0.18
C -0.97 -1.01 0.62
H 1.40 2.75 -1.36
H 3.04 -0.20 0.15
H -0.14 -0.20 2.41
H 2.13 -3.91 -1.47
O 0.19 -1.70 0.32
C -3.26 -0.47 0.14
H 1.35 2.98 0.39
H 3.13 1.44 0.79
H -0.10 2.45 -0.46
H -0.19 0.41 -1.44
C -2.21 0.37 2.14
C 2.79 0.84 -0.05